Calculated acidities (isolated molecules, 298.15 K, from a machine-learned potential, ±2 kJ/mol)

CP(C)CC(=O)SCC(C)(C)C

ion formed: atom | deprotonation enthalpy (kJ/mol)
CP(C)[CH-]C(=O)SCC(C)(C)C: C | 1458.4

CC1CCCC(C#N)O1

CC1CCC[C-](C#N)O1: C | 1571.4

NCn1nnc2c(C=NO)cc(CCC3(NO)CCC3)cc21

NCn1nnc2c(C=N[O-])cc(CCC3(NO)CCC3)cc21: O | 1446.1
NCn1nnc2c(C=NO)cc(CCC3(N[O-])CCC3)cc21: O | 1461.4
NCn1nnc2c(C=NO)cc(CCC3([N-]O)CCC3)cc21: N | 1528.3

CS(=O)(=O)Oc1ncccc1N

CS(=O)(=O)Oc1ncccc1[NH-]: N | 1475.5
[CH2-]S(=O)(=O)Oc1ncccc1N: C | 1487.4

COC(=O)c1cccc(S(=O)(=O)NCN)c1

COC(=O)c1cccc(S(=O)(=O)[N-]CN)c1: N | 1411.5